Relaxed molecules: computed positions (Å); atoms in the order of the SMILES, hydrogens last

16
C5H4F3NO3
C 1.844 -1.864 -0.639
C 0.380 -2.115 -0.462
O -0.149 -3.191 -0.581
N -0.441 -1.016 -0.133
C -0.094 0.288 0.067
O 1.008 0.781 0.000
C -1.322 1.145 0.411
O -2.431 0.694 0.476
C -1.050 2.643 0.676
F -2.183 3.264 0.959
F -0.221 2.785 1.704
F -0.513 3.211 -0.399
H 2.315 -2.808 -0.887
H 2.010 -1.130 -1.425
H 2.269 -1.446 0.270
H -1.422 -1.241 -0.032

SMILES: CC(=O)NC(=O)C(=O)C(F)(F)F

---

24
C10H12N2
C 0.727 -2.398 3.389
C 0.503 -1.504 2.203
C 1.339 -0.409 1.962
C 1.165 0.398 0.852
C 0.136 0.137 -0.061
C -0.049 0.974 -1.246
N 0.768 1.920 -1.553
N 0.405 2.439 -2.797
C -1.009 2.109 -3.028
C -1.128 0.783 -2.288
C -0.706 -0.949 0.178
C -0.522 -1.756 1.297
H -0.201 -2.870 3.707
H 1.133 -1.838 4.230
H 1.436 -3.190 3.148
H 2.139 -0.190 2.659
H 1.819 1.239 0.673
H 0.621 3.424 -2.816
H -1.669 2.855 -2.572
H -1.220 2.044 -4.092
H -0.874 -0.065 -2.931
H -2.115 0.613 -1.867
H -1.509 -1.172 -0.510
H -1.186 -2.595 1.463

SMILES: Cc1ccc(C2=NNCC2)cc1

---

25
C9H12O3S
C -2.327 2.663 -1.388
C -1.845 1.742 -0.541
C -0.802 0.829 -0.965
C -0.243 -0.193 -0.287
C 0.869 -0.953 -0.974
O 0.798 -1.122 -2.172
C 2.087 -1.385 -0.187
C 2.632 -0.272 0.662
C 3.769 0.365 0.388
S -0.835 -0.667 1.314
C -2.415 -1.364 0.940
O -1.044 0.500 2.118
O -0.004 -1.727 1.806
H -1.948 2.744 -2.398
H -3.103 3.350 -1.086
H -2.212 1.684 0.473
H -0.412 0.986 -1.967
H 1.804 -2.226 0.446
H 2.821 -1.714 -0.920
H 2.056 0.009 1.536
H 4.370 0.099 -0.472
H 4.131 1.161 1.022
H -2.276 -2.214 0.277
H -2.826 -1.685 1.894
H -3.046 -0.608 0.483

SMILES: C=C/C=C(/C(=O)CC=C)S(C)(=O)=O

---

19
C6H12O
C -2.839 -0.205 -0.614
C -1.465 0.334 -0.246
C -0.344 -0.466 -0.896
C 1.039 0.040 -0.519
C 1.440 -0.279 0.907
C 2.678 0.411 1.419
O 0.811 -1.051 1.596
H -3.634 0.375 -0.148
H -2.945 -1.241 -0.292
H -2.991 -0.176 -1.694
H -1.384 1.380 -0.557
H -1.339 0.312 0.837
H -0.430 -1.513 -0.602
H -0.455 -0.424 -1.982
H 1.119 1.120 -0.667
H 1.808 -0.403 -1.159
H 2.974 -0.016 2.373
H 3.491 0.328 0.698
H 2.468 1.473 1.548

SMILES: CCCCC(C)=O

---

16
C5H8O3
C 1.073 2.142 -1.469
C 0.119 1.069 -1.042
O -0.668 0.501 -1.753
O 0.252 0.803 0.278
C -0.616 -0.205 0.748
C -0.132 -1.005 1.914
C -0.219 -1.625 0.552
O -1.217 -2.576 0.353
H 2.096 1.796 -1.326
H 0.904 2.378 -2.513
H 0.935 3.026 -0.852
H -1.666 0.036 0.675
H 0.852 -0.785 2.298
H -0.874 -1.304 2.638
H 0.717 -1.799 0.033
H -1.557 -2.452 -0.536

SMILES: CC(=O)O[C@@H]1C[C@H]1O

---

30
C12H17N
N 0.957 3.261 -2.233
C -0.222 2.400 -2.302
C 0.135 0.970 -1.951
C -1.040 -0.001 -2.050
C -0.584 -1.242 -1.269
C 0.511 -0.751 -0.279
C 0.275 -1.125 1.159
C 1.260 -1.768 1.905
C 1.050 -2.090 3.244
C -0.154 -1.773 3.857
C -1.149 -1.133 3.122
C -0.934 -0.813 1.788
C 0.582 0.772 -0.505
H 0.728 4.199 -2.536
H 1.275 3.340 -1.276
H -0.602 2.438 -3.324
H -1.038 2.723 -1.642
H 0.937 0.642 -2.619
H -1.322 -0.226 -3.078
H -1.910 0.452 -1.564
H -1.409 -1.723 -0.745
H -0.161 -1.985 -1.945
H 1.468 -1.182 -0.579
H 2.201 -2.018 1.433
H 1.830 -2.588 3.804
H -0.320 -2.021 4.895
H -2.090 -0.881 3.591
H -1.715 -0.315 1.227
H -0.130 1.274 0.157
H 1.575 1.168 -0.289

SMILES: NC[C@@H]1CC[C@H](c2ccccc2)C1

---

18
C5H11NO
C -2.521 -0.270 -0.191
C -1.168 0.234 0.286
C -0.015 -0.455 -0.448
C 1.317 0.052 0.014
C 1.962 1.183 -0.721
N 1.948 -0.393 1.034
O 1.236 -1.439 1.662
H -2.618 -1.341 -0.013
H -3.336 0.232 0.326
H -2.646 -0.098 -1.261
H -1.101 1.314 0.135
H -1.055 0.055 1.355
H -0.109 -0.271 -1.521
H -0.074 -1.529 -0.282
H 2.890 1.473 -0.238
H 1.290 2.042 -0.751
H 2.165 0.894 -1.753
H 1.835 -1.682 2.369

SMILES: CCC/C(C)=N\O

---

31
C12H16O3
C -3.141 1.907 1.876
C -2.567 1.035 0.799
O -3.179 0.587 -0.136
O -1.256 0.815 1.016
C -0.579 -0.022 0.054
C -0.203 0.837 -1.153
C 0.467 0.059 -2.223
C 0.002 -0.642 -3.289
C 1.146 -1.226 -3.924
C 2.217 -0.836 -3.194
O 1.826 -0.053 -2.151
C 0.613 -0.630 0.749
C 1.644 0.286 1.448
C 1.777 -0.795 2.544
C 0.413 -1.365 2.093
H -4.195 2.073 1.681
H -2.610 2.856 1.899
H -3.008 1.429 2.844
H -1.274 -0.802 -0.262
H 0.452 1.645 -0.821
H -1.114 1.277 -1.556
H -1.029 -0.725 -3.585
H 1.165 -1.844 -4.804
H 3.273 -1.009 -3.283
H 1.121 -1.285 0.039
H 2.533 0.562 0.887
H 1.162 1.182 1.837
H 2.587 -1.488 2.319
H 1.869 -0.462 3.575
H 0.292 -2.446 2.065
H -0.404 -0.921 2.658

SMILES: CC(=O)O[C@@H](Cc1ccco1)C1CCC1